Computed enthalpies of homolysis (isolated molecules, 298.15 K, ±0.5 kcal/mol)

**C=Cc1cc(C#N)on1**

bond: radicals formed, enthalpy of homolysis (kcal/mol)
- C-H: C=[C]c1cc(C#N)on1 + hydrogen atom ([H]), 108.7
- C-H: [CH]=Cc1cc(C#N)on1 + hydrogen atom ([H]), 111.7
- C-H: C=Cc1[c]c(C#N)on1 + hydrogen atom ([H]), 122.1
- C-C: vinyl radical ([CH]=C) + N#Cc1c[c]no1, 122.9
- C-C: C=Cc1c[c]on1 + [C]#N, 134.2

**C=Cc1cc(C=C)on1**

- C-H: C=[C]c1cc(C=C)no1 + hydrogen atom ([H]), 106.0
- C-H: C=[C]c1cc(C=C)on1 + hydrogen atom ([H]), 108.1
- C-H: [CH]=Cc1cc(C=C)on1 + hydrogen atom ([H]), 111.6
- C-H: [CH]=Cc1cc(C=C)no1 + hydrogen atom ([H]), 112.9
- C-H: C=Cc1[c]c(C=C)on1 + hydrogen atom ([H]), 121.0
- C-C: vinyl radical ([CH]=C) + C=Cc1c[c]no1, 121.8
- C-C: C=Cc1c[c]on1 + vinyl radical ([CH]=C), 124.5

**C=Cc1cc(CC)no1**

- C-C: [CH2]c1cc(C=C)on1 + methyl radical ([CH3]), 80.9
- C-H: C=Cc1cc([CH]C)no1 + hydrogen atom ([H]), 90.3
- C-H: [CH2]Cc1cc(C=C)on1 + hydrogen atom ([H]), 101.8
- C-H: C=[C]c1cc(CC)no1 + hydrogen atom ([H]), 105.9
- C-C: C=Cc1c[c]no1 + ethyl radical ([CH2]C), 108.7
- C-H: [CH]=Cc1cc(CC)no1 + hydrogen atom ([H]), 112.9
- C-H: C=Cc1[c]c(CC)no1 + hydrogen atom ([H]), 120.8
- C-C: vinyl radical ([CH]=C) + CCc1c[c]on1, 123.9

**C=Cc1cc(CO)on1**

- C-O: [CH2]c1cc(C=C)no1 + hydroxyl radical ([OH]), 79.4
- C-H: C=Cc1cc([CH]O)on1 + hydrogen atom ([H]), 83.5
- O-H: C=Cc1cc(C[O])on1 + hydrogen atom ([H]), 105.3
- C-C: C=Cc1c[c]on1 + [CH2]O, 105.9
- C-H: C=[C]c1cc(CO)on1 + hydrogen atom ([H]), 107.9
- C-H: [CH]=Cc1cc(CO)on1 + hydrogen atom ([H]), 111.8
- C-H: C=Cc1[c]c(CO)on1 + hydrogen atom ([H]), 121.1
- C-C: vinyl radical ([CH]=C) + OCc1c[c]no1, 121.2

**C=Cc1cc(Cl)on1**

- C-Cl: C=Cc1c[c]on1 + chlorine atom ([Cl]), 99.5
- C-H: C=[C]c1cc(Cl)on1 + hydrogen atom ([H]), 108.5
- C-H: [CH]=Cc1cc(Cl)on1 + hydrogen atom ([H]), 111.7
- C-C: vinyl radical ([CH]=C) + Clc1c[c]no1, 121.7
- C-H: C=Cc1[c]c(Cl)on1 + hydrogen atom ([H]), 122.1

**C=Cc1cc(F)on1**

- C-H: C=[C]c1cc(F)on1 + hydrogen atom ([H]), 108.6
- C-H: [CH]=Cc1cc(F)on1 + hydrogen atom ([H]), 111.7
- C-C: vinyl radical ([CH]=C) + Fc1c[c]no1, 121.7
- C-H: C=Cc1[c]c(F)on1 + hydrogen atom ([H]), 122.6
- C-F: C=Cc1c[c]on1 + fluorine atom ([F]), 129.3

**C=Cc1cc(O)no1**

- O-H: C=Cc1cc([O])no1 + hydrogen atom ([H]), 92.4
- C-H: C=[C]c1cc(O)no1 + hydrogen atom ([H]), 106.1
- C-H: [CH]=Cc1cc(O)no1 + hydrogen atom ([H]), 112.7
- C-O: C=Cc1c[c]no1 + hydroxyl radical ([OH]), 117.4
- C-H: C=Cc1[c]c(O)no1 + hydrogen atom ([H]), 122.3
- C-C: vinyl radical ([CH]=C) + Oc1c[c]on1, 124.4